Conformers, calculated (isolated molecules, atoms numbered as in the SMILES, hydrogens last, ±0.1 kcal/mol)

NC(=O)c1nsnc1N(N)/C(=N/O)O[C@@H]1C[C@H]2CCNC[C@H]2C1

| conformer | shape | ΔE (kcal/mol) |
| --- | --- | --- |
| 1 | H24-N1-C2-O3 169°; N1-C2-C4-N5 18°; N7-C8-N9-N10 5°; C8-N9-N10-H26 80°; C8-N9-C11-N12 28°; C16 on C17 equatorial; C23 on C22 axial | 0.00 |
| 2 | H24-N1-C2-O3 -5°; N1-C2-C4-N5 134°; N7-C8-N9-N10 62°; C8-N9-N10-H26 -97°; C8-N9-C11-N12 137°; C16 on C17 equatorial; C23 on C22 axial | 1.78 |
| 3 | H24-N1-C2-O3 7°; N1-C2-C4-N5 20°; N7-C8-N9-N10 -127°; C8-N9-N10-H26 125°; C8-N9-C11-N12 -135° | 2.36 |
| 4 | H24-N1-C2-O3 1°; N1-C2-C4-N5 23°; N7-C8-N9-N10 -6°; C8-N9-N10-H26 69°; C8-N9-C11-N12 32°; C16 on C17 axial; C23 on C22 equatorial | 3.31 |
| 5 | H24-N1-C2-O3 171°; N1-C2-C4-N5 14°; N7-C8-N9-N10 23°; C8-N9-N10-H26 163°; C8-N9-C11-N12 2° | 3.60 |

CS[C@@]12C[C@@H]3CCCC[C@@H]3N[C@H]1CSCN2

| conformer | shape | ΔE (kcal/mol) |
| --- | --- | --- |
| 1 | C1-S2-C3-C4 76° | 0.00 |
| 2 | C1-S2-C3-C4 79° | 1.27 |
| 3 | C1-S2-C3-C4 79° | 3.25 |
| 4 | C1-S2-C3-C4 -89° | 4.22 |

N#COC(=O)c1nscc1N(/C=N/C1CCCCC1)C(N)=O

| conformer | shape | ΔE (kcal/mol) |
| --- | --- | --- |
| 1 | C2-O3-C4-O5 -7°; O3-C4-C6-N7 145°; C9-C10-N11-C12 120°; C10-N11-C12-N13 7°; C12-N13-C14-C15 -120°; N13 on C14 equatorial | 0.00 |
| 2 | C2-O3-C4-O5 1°; O3-C4-C6-N7 -1°; C9-C10-N11-C12 126°; C10-N11-C12-N13 175°; C12-N13-C14-C15 -7°; N13 on C14 equatorial; hydrogen bond N21-H···N13 1.87 Å | 0.51 |
| 3 | C2-O3-C4-O5 165°; O3-C4-C6-N7 -52°; C9-C10-N11-C12 -50°; C10-N11-C12-N13 172°; C12-N13-C14-C15 123°; N13 on C14 equatorial; hydrogen bond N21-H···N13 1.89 Å | 0.67 |
| 4 | C2-O3-C4-O5 0°; O3-C4-C6-N7 -36°; C9-C10-N11-C12 -57°; C10-N11-C12-N13 175°; C12-N13-C14-C15 -68°; N13 on C14 equatorial; hydrogen bond N21-H···N13 1.88 Å | 1.11 |
| 5 | C2-O3-C4-O5 2°; O3-C4-C6-N7 -159°; C9-C10-N11-C12 76°; C10-N11-C12-N13 -6°; C12-N13-C14-C15 120°; N13 on C14 equatorial | 2.59 |